Dissociation curves, computed (gas phase, molecules kept rigid in the shapes that they have in contact, zero with the same shapes far apart, ±0.4 kJ/mol):

**[SiH3]BCCCl and Cl, Cl···Cl**

| distance (Å) | energy (kJ/mol) |
| --- | --- |
| 3.19 | -8 |
| 3.39 | -17 |
| 3.59 | -18 |
| 3.79 | -17 |
| 3.99 | -15 |
| 4.29 | -11 |
| 4.59 | -8 |
| 5.09 | -5 |
| 5.59 | -3 |
| 6.59 | -1 |
| 7.59 | 0 |
| 9.59 | 0 |

**CC#N and CC#N, C···C**

| distance (Å) | energy (kJ/mol) |
| --- | --- |
| 2.92 | -14 |
| 3.12 | -24 |
| 3.32 | -26 |
| 3.52 | -25 |
| 3.72 | -22 |
| 4.02 | -18 |
| 4.32 | -14 |
| 4.82 | -10 |
| 5.32 | -7 |
| 6.32 | -4 |
| 7.32 | -2 |
| 9.32 | -1 |

**[OH-] and C1CO1, O···H**

| distance (Å) | energy (kJ/mol) |
| --- | --- |
| 1.43 | -33 |
| 1.63 | -55 |
| 1.83 | -59 |
| 2.03 | -57 |
| 2.23 | -51 |
| 2.53 | -42 |
| 2.83 | -34 |
| 3.33 | -24 |
| 3.83 | -18 |
| 4.83 | -11 |
| 5.83 | -7 |
| 7.83 | -4 |

**O and CCCC, H···C**

| distance (Å) | energy (kJ/mol) |
| --- | --- |
| 2.16 | -1 |
| 2.36 | -5 |
| 2.56 | -6 |
| 2.76 | -6 |
| 2.96 | -5 |
| 3.26 | -3 |
| 3.56 | -2 |
| 4.06 | -1 |
| 4.56 | -1 |
| 5.56 | 0 |
| 6.56 | 0 |
| 8.56 | 0 |

**C#CC#CCC and CN, C···N**

| distance (Å) | energy (kJ/mol) |
| --- | --- |
| 2.91 | -9 |
| 3.11 | -16 |
| 3.31 | -17 |
| 3.51 | -16 |
| 3.71 | -14 |
| 4.01 | -11 |
| 4.31 | -9 |
| 4.81 | -5 |
| 5.31 | -3 |
| 6.31 | -2 |
| 7.31 | -1 |
| 9.31 | 0 |

**O=C(CF)NO and C#N, H···N**

| distance (Å) | energy (kJ/mol) |
| --- | --- |
| 1.64 | -7 |
| 1.84 | -20 |
| 2.04 | -23 |
| 2.24 | -22 |
| 2.44 | -19 |
| 2.74 | -14 |
| 3.04 | -11 |
| 3.54 | -6 |
| 4.04 | -4 |
| 5.04 | -2 |
| 6.04 | -1 |
| 8.04 | 0 |